Calculated positions (Å), a relaxed molecule. Atoms in no particular order

atom x y z
H1 -1.531 1.877 -0.169
H2 1.749 -3.086 -0.603
H3 -1.530 0.519 0.957
C4 -0.956 1.018 0.176
O5 0.391 -1.875 -1.606
O6 -0.172 -1.686 0.562
F7 -0.438 3.535 1.493
Cl8 -2.390 -0.347 -1.679
F9 1.437 2.803 2.347
C10 0.221 2.409 1.884
C11 0.932 -3.171 -1.314
H12 0.965 2.006 -0.044
H13 1.286 -3.557 -2.263
H14 0.160 -3.813 -0.900
H15 -0.212 0.493 -1.794
H16 0.978 0.625 1.063
C17 0.392 1.477 0.718
C18 -0.790 0.059 -0.982
C19 -0.163 -1.258 -0.563
H20 -0.331 1.975 2.716

Bonds of each atom but hydrogen, with their lengths:
C4: H1 1.090, H3 1.090, C17 1.524, C18 1.513
O5: C11 1.434, C19 1.332
O6: C19 1.204
F7: C10 1.362
Cl8: C18 1.792
F9: C10 1.360
C10: F7 1.362, F9 1.360, C17 1.502, H20 1.089
C11: H2 1.086, O5 1.434, H13 1.084, H14 1.086
C17: C4 1.524, C10 1.502, H12 1.090, H16 1.090
C18: C4 1.513, Cl8 1.792, H15 1.087, C19 1.518
C19: O5 1.332, O6 1.204, C18 1.518

Double bond: O6=C19

SMILES: COC(=O)[C@@H](Cl)CCC(F)F

Atoms in the order of the SMILES: C11, O5, C19, O6, C18, Cl8, C4, C17, C10, F7, F9